Conformers (computed, isolated molecules, atoms numbered as in the SMILES, hydrogens last, ±0.1 kcal/mol)

**C1CCN(C2CC2)C1**

conformer,shape,relative energy (kcal/mol)
1,C3-N4-C5-C6 86°,0.00
2,C3-N4-C5-C6 157°,2.28
3,C3-N4-C5-C6 -25°,3.60
4,C3-N4-C5-C6 51°,6.18

**C=C[C@@H]1CCN(C(F)(F)F)C1**

conformer,shape,relative energy (kcal/mol)
1,C1-C2-C3-C4 -121°; C5-N6-C7-F8 67°,0.00
2,C1-C2-C3-C4 -3°; C5-N6-C7-F8 -172°,0.89
3,C1-C2-C3-C4 122°; C5-N6-C7-F8 177°,0.91
4,C1-C2-C3-C4 -7°; C5-N6-C7-F8 -177°,1.55

**C=C[C@@H]1CCN(C(N)=O)C1**

conformer,shape,relative energy (kcal/mol)
1,C1-C2-C3-C4 -122°; C5-N6-C7-N8 176°; N6-C7-N8-H19 166°,0.00
2,C1-C2-C3-C4 -121°; C5-N6-C7-N8 9°; N6-C7-N8-H19 31°,0.09
3,C1-C2-C3-C4 106°; C5-N6-C7-N8 -6°; N6-C7-N8-H19 -167°,0.60
4,C1-C2-C3-C4 -119°; C5-N6-C7-N8 -10°; N6-C7-N8-H19 -166°,0.89
5,C1-C2-C3-C4 126°; C5-N6-C7-N8 177°; N6-C7-N8-H19 166°,1.00